Conformers of c1ccc2c(c1)C[C@@H](/N=N/c1ccc3ccccc3c1)O2, computed (gas phase, atoms numbered as in the SMILES, hydrogens last, ±0.1 kcal/mol)

conformer  shape                                    ΔE (kcal/mol)
1          C7-C8-N9-N10 -113°; N9-N10-C11-C12 0°    0.00
2          C7-C8-N9-N10 -115°; N9-N10-C11-C12 0°    0.00
3          C7-C8-N9-N10 -113°; N9-N10-C11-C12 168°  1.17
4          C7-C8-N9-N10 105°; N9-N10-C11-C12 177°   2.04